# Geometry (computed, gas phase, Å, at the energy minimum)

33
C11H20N2
C 0.1583 -1.8903 0.4395
C 0.7976 -0.5126 0.3549
H 0.2422 3.7974 -1.1292
H 2.7747 -1.9616 2.2576
H 1.1331 1.9663 0.3164
H 0.6047 -0.1404 -1.7460
C -0.1770 2.7917 -1.1579
H 1.7633 1.8478 -1.3149
H -1.5073 -1.2283 1.6010
H -2.6019 1.2360 0.4772
C 2.3141 -2.1396 1.2875
H 0.5180 0.0098 1.2783
C -1.9077 -0.9842 -0.5173
H 2.6476 -1.0795 -0.5969
H 0.5877 -2.2509 2.3711
H -1.8062 -2.7409 0.7395
H 2.8998 -0.0584 0.8158
H -2.9824 -0.8313 -0.3888
H -1.2633 3.3729 0.6171
H 2.8835 -2.9271 0.7954
H -2.2786 3.1163 -0.8030
C 0.2909 0.3260 -0.8047
C 2.2827 -0.8580 0.4085
C -1.4117 2.7309 -0.2527
H 0.3294 -2.4183 -0.5092
C -1.3282 -1.7635 0.6642
C -1.2517 0.3712 -0.7861
H -1.7909 -1.5933 -1.4177
H -1.5978 0.6847 -1.7831
N -1.6310 1.3570 0.2230
N 0.9154 -2.5924 1.4746
C 0.8538 1.7605 -0.7200
H -0.4614 2.6025 -2.1942

Structure: C1CN[C@@H]2CC[C@@H]3NCC[C@H]3[C@@H]2C1

33
C11H20N2
C 1.1825 0.1178 0.3475
C 2.1903 0.9854 2.3709
C 1.7373 -0.3409 1.6962
H -3.1627 -1.1799 -0.4766
H 0.6140 -1.2022 -1.2524
H 1.7426 1.0792 3.3597
C -1.5314 -2.5720 -0.5380
H -2.3801 0.0401 -2.4165
H -0.3064 3.1519 -0.3137
H 2.0319 0.2659 -0.3306
H -1.0439 1.9756 -2.2051
H -1.1246 -1.3970 1.2290
H 2.5521 -1.0568 1.6005
C 0.6855 1.5233 0.6823
C 0.3521 2.3218 -0.5686
H 0.9542 -0.8121 2.2898
C 0.1296 -0.7258 -0.3944
H -2.1040 -3.3163 0.0174
H 2.4916 2.3764 0.9101
C -0.2986 1.4152 -1.6371
N -1.7365 -0.5760 -1.9355
H -3.1022 -2.1504 -1.9554
H 0.4462 1.0657 -2.3549
H 3.2700 1.0406 2.4961
H -0.2095 1.4316 1.3083
H 1.2710 2.7599 -0.9668
C -0.5697 -1.8302 0.3902
H -1.5825 0.5475 -0.1629
H -0.9541 -3.1003 -1.2998
N 1.7294 2.1051 1.5217
H 0.1557 -2.5275 0.8129
C -2.4885 -1.6134 -1.2325
C -0.9414 0.1978 -0.9918

Structure: C1CN[C@@H]2CC[C@@H]3NCC[C@H]3[C@H]2C1

28
C11H16O
C 1.5758 -1.3829 -0.0425
H 0.1409 2.1423 0.5252
H -0.4273 -1.9985 -0.4136
H 4.1209 -1.2607 1.2346
C -1.8546 0.2903 -0.0782
H 4.2273 -0.6800 -1.5008
C 0.5212 1.1447 0.3643
C -2.5560 -0.5839 0.9674
O 4.4727 -1.2046 -0.7360
H -1.8310 2.4068 -0.5899
H -3.3939 -0.0112 -1.5680
C -0.3467 0.1046 0.0439
C -2.2769 1.7395 0.1481
C 3.9163 -0.5768 0.4119
H 2.5460 1.7575 0.7250
H 4.4256 0.3663 0.6279
H 1.9834 -2.3711 -0.2099
H -2.0714 -1.1716 -1.6854
H -1.9990 2.0883 1.1427
H -3.6378 -0.4700 0.8840
H -3.3606 1.8174 0.0587
H -2.2566 -0.2940 1.9747
H -2.3161 -1.6380 0.8338
H -1.8359 0.4858 -2.2414
C 2.4383 -0.3338 0.2843
C 1.8948 0.9279 0.4789
C -2.3131 -0.1299 -1.4788
C 0.2137 -1.1644 -0.1607

Structure: CC(C)(C)c1ccc(CO)cc1